Bond dissociation enthalpies (calculated, isolated molecules, 298.15 K, some bonds left out, machine-learned potential, ±2 kJ/mol)

**NCc1cnccn1**

bond	radicals formed	bond dissociation enthalpy (kJ/mol)
C-H	NCc1cn[c]cn1 + hydrogen atom ([H])	448.6
C-H	NCc1[c]nccn1 + hydrogen atom ([H])	445.3
N-H	[NH]Cc1cnccn1 + hydrogen atom ([H])	416.4
C-C	[CH2]N + [c]1cnccn1	384.3
C-H	N[CH]c1cnccn1 + hydrogen atom ([H])	313.6
C-N	amino radical ([NH2]) + [CH2]c1cnccn1	309.0

**Nc1cnc(C=O)cn1**

bond	radicals formed	bond dissociation enthalpy (kJ/mol)
C-H	Nc1cnc(C=O)[c]n1 + hydrogen atom ([H])	457.2
C-N	amino radical ([NH2]) + O=Cc1cn[c]cn1	450.3
C-H	Nc1[c]nc(C=O)cn1 + hydrogen atom ([H])	444.0
C-C	Nc1cn[c]cn1 + formyl radical ([CH]=O)	404.0
N-H	[NH]c1cnc(C=O)cn1 + hydrogen atom ([H])	403.6
C-H	Nc1cnc([C]=O)cn1 + hydrogen atom ([H])	387.5

**Nc1cnc(CO)cn1**

bond	radicals formed	bond dissociation enthalpy (kJ/mol)
C-H	Nc1cnc(CO)[c]n1 + hydrogen atom ([H])	448.9
C-H	Nc1[c]nc(CO)cn1 + hydrogen atom ([H])	444.3
O-H	Nc1cnc(C[O])cn1 + hydrogen atom ([H])	442.9
C-N	amino radical ([NH2]) + OCc1cn[c]cn1	441.8
C-C	Nc1cn[c]cn1 + [CH2]O	411.1
N-H	[NH]c1cnc(CO)cn1 + hydrogen atom ([H])	394.2
C-O	[CH2]c1cnc(N)cn1 + hydroxyl radical ([OH])	344.0
C-H	Nc1cnc([CH]O)cn1 + hydrogen atom ([H])	332.3

**Nc1cnc(F)cn1**

bond	radicals formed	bond dissociation enthalpy (kJ/mol)
C-F	Nc1cn[c]cn1 + fluorine atom ([F])	523.9
C-H	Nc1cnc(F)[c]n1 + hydrogen atom ([H])	454.7
C-H	Nc1[c]nc(F)cn1 + hydrogen atom ([H])	449.7
C-N	amino radical ([NH2]) + Fc1cn[c]cn1	442.1
N-H	[NH]c1cnc(F)cn1 + hydrogen atom ([H])	393.4